**Bond dissociation enthalpies (computed, gas phase, 298.15 K, ±0.02 eV)**

**Cc1ccc(CN)s1**

bond: radicals formed, bond dissociation enthalpy (eV)
- C-N: [CH2]c1ccc(C)s1 + [NH2] (amino radical), 3.041
- C-H: Cc1ccc([CH]N)s1 + [H] (hydrogen atom), 3.445
- C-H: [CH2]c1ccc(CN)s1 + [H] (hydrogen atom), 3.753
- C-C: Cc1cc[c]s1 + [CH2]N, 4.347
- N-H: Cc1ccc(C[NH])s1 + [H] (hydrogen atom), 4.375
- C-C: [CH3] (methyl radical) + NCc1cc[c]s1, 4.677
- C-H: Cc1c[c]c(CN)s1 + [H] (hydrogen atom), 4.988
- C-H: Cc1[c]cc(CN)s1 + [H] (hydrogen atom), 4.989

**Cc1ccc(N(C)C)s1**

- C-N: C[N]c1ccc(C)s1 + [CH3] (methyl radical), 2.617
- C-H: [CH2]c1ccc(N(C)C)s1 + [H] (hydrogen atom), 3.683
- C-H: [CH2]N(C)c1ccc(C)s1 + [H] (hydrogen atom), 3.924
- C-N: Cc1cc[c]s1 + C[N]C, 4.249
- C-C: [CH3] (methyl radical) + CN(C)c1cc[c]s1, 4.679
- C-H: Cc1[c]cc(N(C)C)s1 + [H] (hydrogen atom), 4.972
- C-H: Cc1c[c]c(N(C)C)s1 + [H] (hydrogen atom), 5.005

**Clc1ccc(Cl)s1**

- C-Cl: [Cl] (chlorine atom) + Clc1cc[c]s1, 4.225
- C-H: Clc1[c]cc(Cl)s1 + [H] (hydrogen atom), 5.077

**N#Cc1ccc(C#N)s1**

- C-H: N#Cc1[c]cc(C#N)s1 + [H] (hydrogen atom), 5.115
- C-C: [C]#N + N#Cc1cc[c]s1, 5.847